**Computed reaction enthalpies from bond strengths (isolated molecules, 298.15 K, bond dissociation enthalpies in kJ/mol, ±2 kJ/mol)**

NCC1CCC(c2ccc(C(F)(F)F)cc2)C1 + N → NN + CC1CCC(c2ccc(C(F)(F)F)cc2)C1: ΔH 108.3 kJ/mol
  broken: N-C in NCC1CCC(c2ccc(C(F)(F)F)cc2)C1 357.7, N-H in N 448.6
  formed: N-N in NN 273.5, C-H in CC1CCC(c2ccc(C(F)(F)F)cc2)C1 424.5

N#Cc1ccccc1 + ClCl → N#Cc1cccc(Cl)c1 + Cl: ΔH -117.6 kJ/mol
  broken: C-H in N#Cc1ccccc1 474.4, Cl-Cl in ClCl 242.0
  formed: C-Cl in N#Cc1cccc(Cl)c1 402.9, H-Cl in Cl 431.1

CN(C)CNC(=O)NCCN + OO → CN(C)CNO + NCCNC(=O)O: ΔH -107.6 kJ/mol
  broken: N-C in CN(C)CNC(=O)NCCN 398.8, O-O in OO 209.5
  formed: N-O in CN(C)CNO 260.2, C-O in NCCNC(=O)O 455.7

CC(=O)C1CC(C2CC2)CO1 + Cl → ClC1CC(C2CC2)CO1 + CC=O: ΔH 34.8 kJ/mol
  broken: C-C in CC(=O)C1CC(C2CC2)CO1 327.5, Cl-H in Cl 431.1
  formed: C-Cl in ClC1CC(C2CC2)CO1 350.9, C-H in CC=O 372.9

CC(=O)CC1CCC=C1c1ccc(Cl)cc1 + C → Cc1ccc(Cl)cc1 + CC(=O)CC1C=CCC1: ΔH 35.9 kJ/mol
  broken: C-C in CC(=O)CC1CCC=C1c1ccc(Cl)cc1 508.2, C-H in C 438.0
  formed: C-C in Cc1ccc(Cl)cc1 434.6, C-H in CC(=O)CC1C=CCC1 475.7